**Interaction energies (calculated, gas phase, molecules kept rigid in the shapes that they have in contact, zero with the same shapes far apart, from a machine-learned potential, ±0.4 kJ/mol)**

[NH4+] and ClC(Cl)Cl, H···Cl

{"distance_angstrom": 1.97, "energy_kj_per_mol": -37.4}
{"distance_angstrom": 2.17, "energy_kj_per_mol": -52.3}
{"distance_angstrom": 2.37, "energy_kj_per_mol": -55.7}
{"distance_angstrom": 2.57, "energy_kj_per_mol": -53.7}
{"distance_angstrom": 2.77, "energy_kj_per_mol": -49.3}
{"distance_angstrom": 3.07, "energy_kj_per_mol": -41.7}
{"distance_angstrom": 3.37, "energy_kj_per_mol": -34.5}
{"distance_angstrom": 3.87, "energy_kj_per_mol": -25.3}
{"distance_angstrom": 4.37, "energy_kj_per_mol": -18.9}
{"distance_angstrom": 5.37, "energy_kj_per_mol": -11.3}
{"distance_angstrom": 6.37, "energy_kj_per_mol": -7.0}
{"distance_angstrom": 8.37, "energy_kj_per_mol": -3.5}

O=C(F)CO and Cc1ccccc1, C···C

{"distance_angstrom": 2.88, "energy_kj_per_mol": -11.0}
{"distance_angstrom": 3.08, "energy_kj_per_mol": -21.5}
{"distance_angstrom": 3.28, "energy_kj_per_mol": -23.9}
{"distance_angstrom": 3.48, "energy_kj_per_mol": -22.5}
{"distance_angstrom": 3.68, "energy_kj_per_mol": -19.7}
{"distance_angstrom": 3.98, "energy_kj_per_mol": -15.2}
{"distance_angstrom": 4.28, "energy_kj_per_mol": -11.3}
{"distance_angstrom": 4.78, "energy_kj_per_mol": -6.9}
{"distance_angstrom": 5.28, "energy_kj_per_mol": -4.2}
{"distance_angstrom": 6.28, "energy_kj_per_mol": -1.8}
{"distance_angstrom": 7.28, "energy_kj_per_mol": -0.9}
{"distance_angstrom": 9.28, "energy_kj_per_mol": -0.3}

CCS and CS, S···S

{"distance_angstrom": 3.54, "energy_kj_per_mol": -6.3}
{"distance_angstrom": 3.74, "energy_kj_per_mol": -11.8}
{"distance_angstrom": 3.94, "energy_kj_per_mol": -13.0}
{"distance_angstrom": 4.14, "energy_kj_per_mol": -12.3}
{"distance_angstrom": 4.34, "energy_kj_per_mol": -10.7}
{"distance_angstrom": 4.64, "energy_kj_per_mol": -8.1}
{"distance_angstrom": 4.94, "energy_kj_per_mol": -5.9}
{"distance_angstrom": 5.44, "energy_kj_per_mol": -3.4}
{"distance_angstrom": 5.94, "energy_kj_per_mol": -2.0}
{"distance_angstrom": 6.94, "energy_kj_per_mol": -0.7}
{"distance_angstrom": 7.94, "energy_kj_per_mol": -0.3}
{"distance_angstrom": 9.94, "energy_kj_per_mol": -0.1}